Reaction energies, calculated (isolated molecules, 298.15 K, from a machine-learned potential, ±0.6 kcal/mol):

reaction: heat of reaction (kcal/mol), Gibbs energy of reaction (kcal/mol)
- CC(CC(N)=O)C1CC1 + C -> CC + NC(=O)CCC1CC1: 4.7, 3.7